## Computed conformers of CC[C@@H](O)/C=C\C(=O)C(F)(F)F (gas phase, atoms numbered as in the SMILES, hydrogens last, ±0.1 kcal/mol)

| conformer | shape | energy above the lowest (kcal/mol) |
| --- | --- | --- |
| 1 | C1-C2-C3-O4 63°; C2-C3-O4-H19 -165°; C2-C3-C5-C6 168°; C5-C6-C7-O8 16°; C6-C7-C9-F10 179°; hydrogen bond O4-H···O8 2.06 Å | 0.00 |
| 2 | C1-C2-C3-O4 174°; C2-C3-O4-H19 -165°; C2-C3-C5-C6 166°; C5-C6-C7-O8 17°; C6-C7-C9-F10 179°; hydrogen bond O4-H···O8 2.09 Å | 0.29 |
| 3 | C1-C2-C3-O4 65°; C2-C3-O4-H19 -164°; C2-C3-C5-C6 91°; C5-C6-C7-O8 -12°; C6-C7-C9-F10 60° | 0.47 |
| 4 | C1-C2-C3-O4 -62°; C2-C3-O4-H19 -167°; C2-C3-C5-C6 89°; C5-C6-C7-O8 -12°; C6-C7-C9-F10 59° | 1.18 |
| 5 | C1-C2-C3-O4 177°; C2-C3-O4-H19 -56°; C2-C3-C5-C6 100°; C5-C6-C7-O8 -12°; C6-C7-C9-F10 -180° | 1.35 |